# Geometry, computed (gas phase, Å, at the energy minimum)

15
C5H6F3N
C 0.155 -0.622 0.215
H -1.382 -3.338 -0.541
N 1.308 1.445 0.039
C 1.331 2.811 -0.344
C -1.146 -2.754 0.350
H 2.017 2.969 -1.173
H -1.959 -2.877 1.068
H -1.827 -0.835 -0.446
H -0.653 1.234 -0.594
C -0.966 -1.318 0.004
H 1.026 -1.077 0.663
F 1.743 3.545 0.710
C 0.236 0.782 -0.154
F -0.001 -3.280 0.911
F 0.117 3.316 -0.709

Structure: FC/C=C/C=N/C(F)F

15
C5H6F3N
C 0.555 0.428 -1.389
H -0.455 0.040 2.573
C -0.561 -1.027 2.374
H 1.626 -1.518 -0.038
N 0.522 -1.583 1.637
H 1.398 -0.071 -1.855
F -1.085 2.130 -1.484
C -0.044 1.543 -2.171
H -0.737 0.510 0.259
C 0.116 0.025 -0.192
F -1.742 -1.229 1.731
F -0.648 -1.663 3.557
C 0.786 -1.076 0.495
H 0.702 2.312 -2.375
H -0.432 1.178 -3.123

Structure: FC/C=C/C=N\C(F)F

15
C5H6F3N
C -0.505 -1.163 0.938
C -1.063 -0.115 1.562
F 0.853 0.875 -2.844
C 0.311 -1.076 -0.266
H -1.285 1.472 0.130
C 1.439 0.061 -1.942
F -1.783 2.066 1.994
H 0.054 1.693 1.252
H -0.671 -2.155 1.334
H 0.621 -2.013 -0.724
C -0.964 1.317 1.159
H -1.658 -0.290 2.450
N 0.647 0.052 -0.765
F 1.562 -1.154 -2.545
H 2.441 0.430 -1.733

Structure: FC/C=C\C=N\C(F)F